## Conformers of COC(=O)/C=C\[C@@H](O)C1CC1 (computed, isolated molecules, atoms numbered as in the SMILES, hydrogens last, from a machine-learned potential, ±0.1 kcal/mol)

conformer: shape | relative energy (kcal/mol)
1: C1-O2-C3-O4 0°; O2-C3-C5-C6 167°; C5-C6-C7-O8 68°; C6-C7-O8-H18 -71°; C6-C7-C9-C10 -155°; hydrogen bond O8-H···O4 1.95 Å | 0.00
2: C1-O2-C3-O4 0°; O2-C3-C5-C6 -172°; C5-C6-C7-O8 141°; C6-C7-O8-H18 168°; C6-C7-C9-C10 92° | 0.74
3: C1-O2-C3-O4 1°; O2-C3-C5-C6 176°; C5-C6-C7-O8 -43°; C6-C7-O8-H18 63°; C6-C7-C9-C10 84°; hydrogen bond O8-H···O4 1.83 Å | 0.78
4: C1-O2-C3-O4 0°; O2-C3-C5-C6 -173°; C5-C6-C7-O8 136°; C6-C7-O8-H18 -66°; C6-C7-C9-C10 86° | 1.47
5: C1-O2-C3-O4 1°; O2-C3-C5-C6 170°; C5-C6-C7-O8 -31°; C6-C7-O8-H18 60°; C6-C7-C9-C10 24°; hydrogen bond O8-H···O4 1.83 Å | 1.54